# Bonds broken and formed (computed, gas phase, 298.15 K, bond dissociation enthalpies in kcal/mol, ±0.5 kcal/mol)

CCC(Cl)[N+](=O)[O-] + hydrogen sulfide, S -> methanethiol, CS + CC(Cl)[N+](=O)[O-]; broken C-C in CCC(Cl)[N+](=O)[O-] 91.7, S-H in hydrogen sulfide, S 90.9; formed C-S in methanethiol, CS 74.4, C-H in CC(Cl)[N+](=O)[O-] 103.0; ΔH 182.6 - 177.4 = 5.2 kcal/mol